**Calculated isomers (isolated molecules, 298.15 K, ±1 kJ/mol)**

C8H15N:

isomer	ΔH relative to the lowest isomer listed (kJ/mol)
C=C(C)[C@@H]1N[C@@H]1C(C)C	0
C=C(C)[C@@H]1N[C@H]1C(C)C	0

C15H18S:

isomer	ΔH relative to the lowest isomer listed (kJ/mol)
C=CC/C=C/S[C@@H](C=C)c1ccc(C)cc1	1
C=CC/C=C\S[C@@H](C=C)c1ccc(C)cc1	0

C7H10O2Si:

isomer	ΔH relative to the lowest isomer listed (kJ/mol)
O/C(=C\[SiH3])Cc1ccco1	0
O/C(=C/[SiH3])Cc1ccco1	6

C6H9ClO2S2:

isomer	ΔH relative to the lowest isomer listed (kJ/mol)
C=C[C@@H](S/C=C/Cl)S(C)(=O)=O	5
C=C[C@@H](S/C=C\Cl)S(C)(=O)=O	0

C15H19N6O2P:

isomer	ΔH relative to the lowest isomer listed (kJ/mol)
CP(C)c1nnc2c(n1)CCCC[C@@H]2OC(=O)[C@@H]1Cc2nn[nH]c21	8
CP(C)c1nnc2c(n1)CCCC[C@@H]2OC(=O)[C@H]1Cc2nn[nH]c21	0

C11H13NO2:

isomer	ΔH relative to the lowest isomer listed (kJ/mol)
CO[C@@H]1NC(=O)[C@H]1c1ccc(C)cc1	0
CO[C@@H]1NC(=O)[C@@H]1c1ccc(C)cc1	1

C18H32N2S:

isomer	ΔH relative to the lowest isomer listed (kJ/mol)
C=C(SC)[C@@H]1CCCCC[C@@H]1CN[C@H]1CC[C@@H]2NCC[C@@H]21	7
C=C(SC)[C@@H]1CCCCC[C@H]1CN[C@@H]1CC[C@@H]2NCC[C@@H]21	5
C=C(SC)[C@@H]1CCCCC[C@@H]1CN[C@H]1CC[C@H]2NCC[C@@H]12	0
C=C(SC)[C@@H]1CCCCC[C@@H]1CN[C@@H]1CC[C@H]2NCC[C@H]21	17

C11H17N5O2:

isomer	ΔH relative to the lowest isomer listed (kJ/mol)
CN(c1nncc(/C=N\O)n1)[C@@H]1CCCC[C@H]1O	0
CN(c1nncc(/C=N/O)n1)[C@@H]1CCCC[C@H]1O	2
CN(c1nncc(/C=N\O)n1)[C@@H]1CCCC[C@@H]1O	8
CN(c1nncc(/C=N/O)n1)[C@@H]1CCCC[C@@H]1O	15